**Calculated vibrations (gas phase, harmonic)**

**C=CC(=O)[C@@]12CCCC[C@@]1(CN)C[C@@H](C(C)=O)CC2, C16H25NO2**

Vibrational wavenumbers, cm⁻¹: 32, 50, 50, 86, 100, 122, 136, 149, 160, 172, 192, 238, 250, 269, 291, 308, 326, 352, 366, 377, 383, 399, 413, 427, 435, 484, 504, 537, 560, 572, 582, 612, 627, 709, 760, 795, 799, 815, 840, 857, 866, 876, 900, 917, 928, 964, 979, 983, 992, 993, 1018, 1021, 1025, 1049, 1064, 1074, 1078, 1092, 1103, 1124, 1137, 1146, 1160, 1166, 1191, 1221, 1224, 1238, 1251, 1271, 1294, 1304, 1312, 1332, 1338, 1347, 1353, 1356, 1365, 1375, 1382, 1386, 1391, 1393, 1415, 1426, 1437, 1476, 1483, 1490, 1494, 1497, 1500, 1506, 1515, 1520, 1533, 1654, 1663, 1743, 1764, 3002, 3019, 3024, 3040, 3042, 3045, 3049, 3049, 3056, 3070, 3072, 3076, 3084, 3091, 3094, 3115, 3118, 3119, 3122, 3154, 3158, 3204, 3254, 3509, 3591
Zero-point energy: 245.0 kcal/mol
Entropy at 298.15 K (vibrations below 60 cm^-1 counted as 60): 577.7 J/(mol K)
Rotational constants (GHz): 0.497, 0.353, 0.252

**C=CC(=O)[C@@]12CCCC[C@@]1(CN)C[C@H](C(C)=O)CC2, C16H25NO2**

Vibrational wavenumbers, cm⁻¹: 36, 64, 81, 103, 116, 130, 136, 160, 166, 183, 214, 250, 274, 281, 306, 322, 334, 366, 372, 382, 398, 403, 409, 423, 449, 482, 526, 532, 558, 577, 581, 608, 689, 699, 740, 767, 799, 815, 844, 850, 869, 870, 895, 912, 927, 969, 978, 990, 992, 996, 1008, 1020, 1026, 1048, 1064, 1074, 1081, 1091, 1104, 1116, 1134, 1144, 1164, 1174, 1183, 1199, 1218, 1223, 1259, 1271, 1291, 1300, 1316, 1322, 1342, 1349, 1355, 1360, 1374, 1378, 1386, 1387, 1392, 1396, 1408, 1432, 1436, 1482, 1483, 1488, 1494, 1498, 1506, 1508, 1517, 1521, 1542, 1654, 1661, 1741, 1753, 3004, 3017, 3022, 3033, 3040, 3042, 3051, 3056, 3060, 3072, 3075, 3075, 3093, 3098, 3103, 3115, 3118, 3127, 3131, 3154, 3156, 3206, 3254, 3500, 3581
Zero-point energy: 245.4 kcal/mol
Entropy at 298.15 K (vibrations below 60 cm^-1 counted as 60): 565.4 J/(mol K)
Rotational constants (GHz): 0.573, 0.344, 0.265

**C=CC(=O)[C@@]12CCCC[C@]1(CN)C[C@H](C(C)=O)CC2, C16H25NO2**

Vibrational wavenumbers, cm⁻¹: 38, 48, 58, 86, 98, 116, 131, 143, 166, 183, 207, 212, 234, 261, 266, 273, 306, 317, 346, 351, 379, 387, 398, 430, 442, 474, 504, 509, 565, 576, 595, 621, 643, 708, 769, 796, 803, 822, 849, 856, 867, 888, 912, 923, 948, 962, 984, 990, 992, 1003, 1016, 1018, 1027, 1047, 1059, 1075, 1080, 1093, 1121, 1129, 1143, 1147, 1166, 1196, 1207, 1220, 1224, 1230, 1256, 1286, 1287, 1312, 1318, 1332, 1337, 1349, 1351, 1365, 1371, 1375, 1376, 1390, 1392, 1394, 1424, 1425, 1439, 1477, 1478, 1488, 1488, 1490, 1501, 1507, 1512, 1521, 1538, 1656, 1658, 1738, 1763, 3019, 3026, 3037, 3039, 3045, 3045, 3050, 3054, 3056, 3066, 3075, 3080, 3084, 3092, 3097, 3102, 3108, 3116, 3120, 3154, 3157, 3202, 3254, 3494, 3576
Zero-point energy: 245.0 kcal/mol
Entropy at 298.15 K (vibrations below 60 cm^-1 counted as 60): 582.7 J/(mol K)
Rotational constants (GHz): 0.603, 0.275, 0.255